# Chain link cut from different solids and heated, 1.5 ps at each temperature, calculated

| cut from | atoms | 300 K | 700 K | 1100 K | 1600 K | 2200 K |
| --- | --- | --- | --- | --- | --- | --- |
| germanium | Ge32H56 | holds its shape | holds its shape | holds its shape | holds its shape | holds its shape |
| silicon carbide | C28H100Si29 | holds its shape | bends but holds | holds its shape | holds its shape | holds its shape |
| silver chloride | Ag20Cl20 | loses its shape without heat | loses its shape without heat | loses its shape without heat | loses its shape without heat | loses its shape without heat |
| silicon | H56Si32 | holds its shape | bends but holds | bends but holds | bends but holds | folds up |
| potassium bromide | K32Br32 | loses its shape without heat | loses its shape without heat | loses its shape without heat | loses its shape without heat | loses its shape without heat |
| diamond | C17H24 | bends but holds | holds its shape | bends but holds | bends but holds | bends but holds |
| zinc sulfide | Zn16S16 | loses its shape without heat | loses its shape without heat | loses its shape without heat | loses its shape without heat | loses its shape without heat |
| magnesium oxide | Mg32O32 | holds its shape | bends but holds | bends but holds | rearranges | loses its order |
| zinc oxide | Zn10O10 | loses its shape without heat | loses its shape without heat | loses its shape without heat | loses its shape without heat | loses its shape without heat |
| copper | Cu46 | loses its shape without heat | loses its shape without heat | loses its shape without heat | loses its shape without heat | loses its shape without heat |
| table salt | Na22Cl22 | loses its shape without heat | loses its shape without heat | loses its shape without heat | loses its shape without heat | loses its shape without heat |
| gold | Au66 | loses its shape without heat | loses its shape without heat | loses its shape without heat | loses its shape without heat | loses its shape without heat |
| silver | Ag60 | loses its shape without heat | loses its shape without heat | loses its shape without heat | loses its shape without heat | loses its shape without heat |
| gallium nitride | Ga19N19 | holds its shape | holds its shape | holds its shape | holds its shape | bends but holds |
| calcium oxide | Ca21O21 | loses its shape without heat | loses its shape without heat | loses its shape without heat | loses its shape without heat | loses its shape without heat |
| lithium fluoride | Li20F20 | loses its shape without heat | loses its shape without heat | loses its shape without heat | loses its shape without heat | loses its shape without heat |
| cubic boron nitride | B4H12N4 | bends but holds | bends but holds | bends but holds | loses a piece | loses a piece |